# Reaction enthalpies from bond strengths, computed (gas phase, 298.15 K, bond dissociation enthalpies in kJ/mol, ±2 kJ/mol)

COC(=O)CC(N)C#N + S -> COC(=O)CS + N#CCN
Broken: C-C in COC(=O)CC(N)C#N 295.3, S-H in S 380.5
Formed: C-S in COC(=O)CS 288.7, C-H in N#CCN 350.9
ΔH = 675.8 - 639.6 = 36.2 kJ/mol

COCC(N)(C#N)CF + N -> N#CN + COCC(N)CF
Broken: C-C in COCC(N)(C#N)CF 451.5, N-H in N 448.6
Formed: C-N in N#CN 489.3, C-H in COCC(N)CF 378.7
ΔH = 900.1 - 868.0 = 32.1 kJ/mol